Distorted molecules, computed positions (Å) and forces (eV/Å, ±0.009). Atoms in the order of the SMILES, hydrogens last

**CC(=O)O/N=C\Br**

Energy above the relaxed shape: 1.333 eV

C1: at (-1.491, 1.121, 0.759); force (0.021, -0.025, 0.008)
C2: at (-0.794, 0.549, -0.438); force (-0.153, 0.134, 0.103)
O3: at (-1.076, 0.702, -1.583); force (0.093, -0.078, -0.053)
O4: at (0.274, -0.211, 0.011); force (-0.226, 0.153, -0.191)
N5: at (0.988, -0.781, -1.040); force (1.098, -0.697, 1.613)
C6: at (1.973, -1.464, -0.634); force (-0.401, 0.344, 0.889)
Br7: at (2.664, -1.824, 1.681); force (-0.881, 0.468, -2.774)
H8: at (-1.833, 0.316, 1.406); force (0.009, 0.004, -0.007)
H9: at (-2.332, 1.717, 0.423); force (0.007, -0.008, -0.008)
H10: at (-0.798, 1.735, 1.329); force (0.003, -0.008, -0.002)
H11: at (2.586, -1.945, -1.380); force (0.432, -0.287, 0.420)

**Clc1ccc([C@H]2CC[C@H]2c2ccco2)cc1**

Energy above the relaxed shape: 10.992 eV

Cl1: at (3.034, -3.091, 2.757); force (-0.077, -0.304, 0.239)
C2: at (2.322, -2.018, 1.622); force (0.320, -1.091, 0.891)
C3: at (1.240, -2.304, 0.914); force (-6.402, -4.446, -1.772)
C4: at (0.607, -1.469, -0.115); force (6.097, 1.164, 5.418)
C5: at (1.232, -0.220, -0.100); force (2.934, 5.543, -4.663)
C6: at (0.877, 0.950, -1.253); force (-13.093, -13.672, 5.079)
C7: at (-0.176, 0.298, -2.532); force (7.658, 3.021, -2.602)
C8: at (-0.850, 1.559, -2.180); force (-9.404, -0.899, -7.127)
C9: at (-0.551, 1.585, -0.852); force (4.507, 3.970, 4.864)
C10: at (-1.292, 0.957, 0.178); force (-5.502, -4.690, -0.865)
C11: at (-1.624, 1.051, 1.490); force (1.570, 1.359, -0.664)
C12: at (-2.505, 0.089, 1.959); force (-2.121, -3.317, -6.696)
C13: at (-3.113, -0.711, 0.884); force (6.972, 6.580, -0.797)
O14: at (-2.303, -0.124, -0.416); force (0.880, 0.536, 4.208)
C15: at (2.570, 0.277, 0.524); force (-4.446, -5.984, 0.713)
C16: at (2.881, -0.836, 1.417); force (6.575, 8.434, 0.158)
H17: at (0.573, -3.374, 1.201); force (2.324, 3.061, -0.948)
H18: at (-0.258, -1.763, -0.520); force (-2.894, -0.628, -1.694)
H19: at (1.518, 1.523, -1.428); force (9.745, 8.556, -3.011)
H20: at (0.625, 0.353, -3.548); force (-2.876, -0.462, 2.530)
H21: at (-0.475, -0.674, -2.311); force (-0.881, -1.123, 0.397)
H22: at (-2.198, 1.415, -2.408); force (3.181, 0.320, 0.766)
H23: at (-0.826, 2.389, -2.907); force (1.206, -0.160, 0.939)
H24: at (-0.407, 2.588, -0.404); force (0.115, 0.082, -0.334)
H25: at (-1.279, 1.891, 2.073); force (0.254, -0.269, 0.313)
H26: at (-2.967, 0.041, 2.816); force (-1.736, -0.049, 4.812)
H27: at (-3.701, -1.386, 0.395); force (-1.813, -1.899, 0.005)
H28: at (3.162, 1.226, 0.340); force (-1.187, -1.523, 0.356)
H29: at (3.859, -0.414, 1.968); force (-1.906, -2.110, -0.516)

**C=C(C)/C=C/[C@H](O)COC**

Energy above the relaxed shape: 9.793 eV

C1: at (-1.152, -3.748, 0.599); force (16.064, -3.175, 8.148)
C2: at (-0.038, -2.894, 0.652); force (-7.615, 4.030, -4.286)
C3: at (1.160, -2.781, 1.348); force (-2.524, -5.038, 2.972)
C4: at (-0.403, -1.570, -0.063); force (-1.304, 1.938, -3.314)
C5: at (0.331, -0.429, -0.367); force (4.458, -8.052, 5.774)
C6: at (0.015, 0.704, -1.062); force (-6.282, 2.702, -1.703)
O7: at (0.807, 0.882, -2.075); force (4.832, 3.592, -5.003)
C8: at (-0.065, 1.931, -0.226); force (-8.845, -2.070, -2.050)
O9: at (-0.478, 3.136, -1.133); force (0.198, -17.662, -8.547)
C10: at (-0.329, 4.035, -0.467); force (-0.973, 20.925, 13.621)
H11: at (-0.687, -4.601, 1.464); force (-2.623, 1.429, -2.730)
H12: at (-1.999, -3.608, 0.318); force (-9.675, 1.510, -3.558)
H13: at (1.186, -3.715, 1.872); force (0.772, -1.155, 0.458)
H14: at (1.216, -2.177, 2.135); force (-0.186, 3.390, 2.628)
H15: at (1.931, -2.757, 0.785); force (5.342, 0.531, -3.820)
H16: at (-1.393, -1.461, -0.717); force (1.471, -0.929, 1.860)
H17: at (1.521, -0.673, 0.085); force (-3.091, 1.704, -1.405)
H18: at (-1.094, 0.518, -1.594); force (1.797, 0.438, 1.840)
H19: at (0.957, 1.892, -2.300); force (-0.780, -3.162, 0.772)
H20: at (0.724, 2.108, 0.297); force (5.248, 1.801, 2.774)
H21: at (-0.954, 1.663, 0.551); force (1.772, 1.414, -1.700)
H22: at (0.642, 4.311, 0.216); force (-1.570, -1.028, -1.753)
H23: at (-1.285, 4.225, 0.399); force (2.059, -0.928, -0.902)
H24: at (-0.682, 5.117, -0.907); force (1.456, -2.204, -0.075)

**CC(=O)/C(=C\S)C1CC1**

Energy above the relaxed shape: 3.209 eV

C1: at (1.612, 1.656, 0.259); force (2.216, -5.052, -2.473)
C2: at (0.525, 1.289, -0.646); force (-5.898, 3.825, -1.385)
O3: at (-0.079, 2.236, -1.279); force (2.462, -1.258, 0.862)
C4: at (-0.312, 0.069, -0.655); force (9.321, 0.387, 4.487)
C5: at (-1.259, -0.163, -1.417); force (-5.923, -5.756, -3.528)
S6: at (-2.190, 0.614, -2.545); force (-1.228, 0.612, -1.177)
C7: at (0.389, -1.025, 0.112); force (-7.622, 1.372, 3.604)
C8: at (-0.548, -1.968, 0.972); force (2.687, -3.086, -1.795)
C9: at (0.077, -0.866, 1.651); force (-1.570, 2.219, 3.303)
H10: at (2.416, 0.769, -0.083); force (-1.224, 2.624, 1.439)
H11: at (1.896, 2.613, 0.044); force (1.119, 2.210, -0.700)
H12: at (1.365, 1.558, 1.263); force (-0.425, -0.583, 1.724)
H13: at (-1.582, -1.292, -1.412); force (0.426, 2.085, 0.152)
H14: at (-1.511, 1.723, -2.394); force (0.269, 1.136, -0.167)
H15: at (1.347, -1.157, 0.107); force (5.365, -1.310, -1.101)
H16: at (-1.580, -1.989, 0.699); force (-0.363, 0.092, -0.015)
H17: at (-0.044, -3.010, 1.084); force (-1.294, 1.828, 0.045)
H18: at (-0.660, -0.082, 2.155); force (1.373, -1.162, -1.945)
H19: at (0.741, -1.072, 2.519); force (0.308, -0.182, -1.328)

**FC(F)/C=C/OCOc1ccccc1**

Energy above the relaxed shape: 0.693 eV

F1: at (1.706, 3.266, 2.326); force (0.013, -0.007, -0.011)
C2: at (2.541, 2.876, 1.322); force (-0.048, 0.003, -0.028)
F3: at (2.956, 4.024, 0.713); force (0.007, 0.008, 0.002)
C4: at (1.830, 2.004, 0.361); force (0.024, 0.000, 0.025)
C5: at (2.308, 0.783, 0.121); force (0.003, 0.002, 0.006)
O6: at (1.826, -0.144, -0.741); force (0.015, -0.020, 0.006)
C7: at (0.783, 0.270, -1.595); force (-0.050, 0.062, 0.026)
O8: at (-0.416, 0.508, -0.930); force (-0.128, 0.305, -0.029)
C9: at (-1.134, -0.580, -0.491); force (2.026, -1.645, -0.517)
C10: at (-0.533, -1.911, -0.531); force (-10.634, 2.290, 3.475)
C11: at (-1.483, -2.909, -0.039); force (2.171, 0.663, -0.884)
C12: at (-2.763, -2.639, 0.424); force (0.304, 0.246, -0.158)
C13: at (-3.222, -1.324, 0.434); force (-0.031, 0.047, 0.008)
C14: at (-2.414, -0.295, -0.023); force (0.167, -0.372, -0.007)
H15: at (3.412, 2.403, 1.773); force (0.021, -0.012, 0.016)
H16: at (0.932, 2.396, -0.090); force (-0.003, 0.001, 0.001)
H17: at (3.185, 0.406, 0.631); force (-0.018, 0.007, -0.010)
H18: at (0.679, -0.529, -2.326); force (-0.017, -0.011, -0.007)
H19: at (1.050, 1.211, -2.071); force (0.007, 0.004, 0.003)
H20: at (0.352, -2.110, -0.812); force (6.186, -1.399, -1.935)
H21: at (-1.111, -3.924, -0.040); force (-0.161, -0.150, 0.081)
H22: at (-3.395, -3.440, 0.778); force (0.068, -0.010, -0.025)
H23: at (-4.216, -1.099, 0.796); force (0.014, -0.003, -0.007)
H24: at (-2.753, 0.730, -0.028); force (0.066, -0.008, -0.031)

**[N-]=[N+]=CC/C=C\CF**

Energy above the relaxed shape: 0.226 eV

N1: at (2.478, 0.992, -0.561); force (-0.334, -0.508, 0.853)
N2: at (2.027, 0.488, 0.375); force (1.248, 1.662, -2.998)
C3: at (1.453, -0.049, 1.347); force (-0.578, -1.567, 3.323)
C4: at (0.012, -0.521, 1.269); force (-0.644, 0.557, 1.568)
C5: at (-0.316, -1.107, -0.030); force (0.425, -1.833, -1.134)
C6: at (-0.785, -0.481, -1.105); force (-0.402, 0.058, -0.238)
C7: at (-1.136, 0.952, -1.161); force (0.155, 0.282, -1.874)
F8: at (-2.479, 1.120, -1.499); force (-0.088, -0.147, 0.168)
H9: at (2.068, -0.183, 2.264); force (-0.622, 0.166, -0.899)
H10: at (-0.183, -1.270, 2.084); force (0.452, 0.649, -0.742)
H11: at (-0.701, 0.310, 1.490); force (0.578, -0.378, -0.083)
H12: at (-0.036, -2.177, -0.175); force (-0.265, 0.850, 0.240)
H13: at (-0.966, -1.024, -2.025); force (0.110, -0.118, 0.078)
H14: at (-0.963, 1.442, -0.243); force (0.166, 0.677, 0.956)
H15: at (-0.578, 1.461, -1.987); force (-0.201, -0.352, 0.782)

**N#Cc1ccc(/N=C/C=C/OC(F)(F)F)cc1**

Energy above the relaxed shape: 0.473 eV

N1: at (-6.309, -1.402, 1.305); force (-4.733, -1.737, 0.534)
C2: at (-5.251, -1.055, 1.204); force (5.182, 2.410, -0.779)
C3: at (-3.915, -0.503, 1.018); force (-0.837, -0.403, 0.584)
C4: at (-3.698, 0.880, 0.849); force (-2.045, -0.297, -0.454)
C5: at (-2.436, 1.344, 0.684); force (1.615, 1.077, 0.399)
C6: at (-1.340, 0.470, 0.794); force (0.656, 0.563, -0.863)
N7: at (-0.031, 1.042, 0.645); force (-0.396, -0.893, -0.112)
C8: at (0.831, 0.388, -0.066); force (-0.104, 2.277, 1.176)
C9: at (2.170, 0.916, -0.219); force (0.772, -0.859, -0.790)
C10: at (3.026, 0.211, -1.021); force (0.122, 1.563, 1.653)
O11: at (4.336, 0.698, -1.107); force (-0.484, -0.740, -0.602)
C12: at (5.199, -0.090, -1.828); force (-2.515, -0.984, 0.361)
F13: at (6.311, 0.509, -1.895); force (1.807, 1.027, -0.482)
F14: at (5.365, -1.276, -1.256); force (0.193, -0.408, 0.580)
F15: at (4.699, -0.386, -3.038); force (0.268, 0.601, -0.175)
C16: at (-1.557, -0.888, 0.976); force (-0.313, 0.461, 0.316)
C17: at (-2.849, -1.378, 1.120); force (0.509, -0.638, -0.059)
H18: at (-4.573, 1.554, 0.765); force (0.723, -0.534, 0.160)
H19: at (-2.211, 2.416, 0.557); force (-0.276, -0.702, 0.008)
H20: at (0.597, -0.478, -0.608); force (-0.502, -1.442, -0.703)
H21: at (2.456, 1.833, 0.324); force (-0.108, -0.654, -0.506)
H22: at (2.801, -0.737, -1.490); force (0.049, 0.175, -0.113)
H23: at (-0.723, -1.528, 1.100); force (0.617, -0.581, 0.033)
H24: at (-2.977, -2.454, 1.317); force (-0.195, 0.718, -0.167)

**CC(=O)[C@H](Br)COC(F)(F)F**

Energy above the relaxed shape: 0.117 eV

C1: at (2.604, 0.937, -0.019); force (-0.419, 0.341, 0.505)
C2: at (1.300, 0.445, 0.587); force (0.290, 0.416, 0.081)
O3: at (1.221, -0.277, 1.552); force (0.085, 0.047, -0.310)
C4: at (0.034, 1.007, -0.068); force (0.551, 0.019, 0.944)
Br5: at (-0.287, 2.726, 0.755); force (-0.008, 0.229, 0.093)
C6: at (-1.147, 0.154, 0.169); force (-1.618, 0.119, -0.082)
O7: at (-0.947, -1.003, -0.627); force (0.201, -0.381, -0.245)
C8: at (-1.849, -1.971, -0.471); force (-0.958, -0.163, -1.285)
F9: at (-1.540, -2.959, -1.303); force (-0.080, 0.277, 0.022)
F10: at (-3.116, -1.543, -0.781); force (0.906, -0.216, 0.176)
F11: at (-1.919, -2.475, 0.734); force (0.084, -0.031, 0.915)
H12: at (2.551, 2.043, -0.137); force (0.166, -0.752, 0.165)
H13: at (3.433, 0.623, 0.622); force (-0.143, 0.206, -0.256)
H14: at (2.699, 0.511, -1.011); force (0.113, -0.118, -0.199)
H15: at (0.190, 1.202, -1.097); force (0.103, 0.168, -1.024)
H16: at (-2.089, 0.650, -0.135); force (0.555, -0.146, 0.038)
H17: at (-1.240, -0.130, 1.203); force (0.171, -0.015, 0.461)